Reaction energies (computed, isolated molecules, 298.15 K, machine-learned potential, ±3 kJ/mol):

reaction: reaction enthalpy (kJ/mol)
NC(=O)c1cccc(C=CCC(=O)O)c1 + CN ⇌ CNC(=O)CC=Cc1cccc(C(N)=O)c1 + O: -36.7
NC(=O)c1cccc(C=CCC(=O)O)c1 + ClCl ⇌ NC(=O)c1cccc(C=CCC(=O)O)c1Cl + Cl: -100.3
CCS(=O)(=O)NCC(F)(F)F + C ⇌ CCNS(=O)(=O)CC + FC(F)F: 26.9
CCS(=O)(=O)NCC(F)(F)F + ClCl ⇌ CCS(=O)(=O)NC(Cl)C(F)(F)F + Cl: -107.6